# Acidities (computed, isolated molecules, 298.15 K, ±2 kJ/mol)

## CP(C)C1CCC=C1c1ccc(N)cc1

ion formed	atom	deprotonation enthalpy (kJ/mol)
CP(C)C1CCC=C1c1ccc([NH-])cc1	N	1503.3

## CS(=O)(=O)C1=CCCC1S

ion formed	atom	deprotonation enthalpy (kJ/mol)
CS(=O)(=O)C1=CCCC1[S-]	S	1410.9
[CH2-]S(=O)(=O)C1=CCCC1S	C	1502.7

## CS(=O)(=O)C1=CCCC1c1ccncc1

ion formed	atom	deprotonation enthalpy (kJ/mol)
[CH2-]S(=O)(=O)C1=CCCC1c1ccncc1	C	1513.0

## CS(=O)(=O)C1C=CCC1

ion formed	atom	deprotonation enthalpy (kJ/mol)
CS(=O)(=O)[C-]1C=CCC1	C	1518.7
[CH2-]S(=O)(=O)C1C=CCC1	C	1529.8

## CS(=O)(=O)C1CCC=C1C(F)(F)F

ion formed	atom	deprotonation enthalpy (kJ/mol)
CS(=O)(=O)[C-]1CCC=C1C(F)(F)F	C	1489.4
[CH2-]S(=O)(=O)C1CCC=C1C(F)(F)F	C	1509.0

## CS(=O)(=O)C1CCC=C1C=O

ion formed	atom	deprotonation enthalpy (kJ/mol)
CS(=O)(=O)[C-]1CCC=C1C=O	C	1500.4
[CH2-]S(=O)(=O)C1CCC=C1C=O	C	1512.5

## CS(=O)(=O)C1CCC=C1CF

ion formed	atom	deprotonation enthalpy (kJ/mol)
CS(=O)(=O)[C-]1CCC=C1CF	C	1497.0
[CH2-]S(=O)(=O)C1CCC=C1CF	C	1510.1

## CS(=O)C1=CCCC1

ion formed	atom	deprotonation enthalpy (kJ/mol)
[CH2-]S(=O)C1=CCCC1	C	1560.7

## CS(=O)C1=CCCC1C1CO1

ion formed	atom	deprotonation enthalpy (kJ/mol)
[CH2-]S(=O)C1=CCCC1C1CO1	C	1548.8

## CSC1=CCCC1C#N

ion formed	atom	deprotonation enthalpy (kJ/mol)
CSC1=CCC[C-]1C#N	C	1492.4

## CSC1=CCCC1CO

ion formed	atom	deprotonation enthalpy (kJ/mol)
CSC1=CCCC1C[O-]	O	1552.8